Geometry (computed, isolated molecules, Å, at the energy minimum):

39
C12H15F3N4O4S
H 1.67 -2.55 -1.26
O -0.77 -3.83 -1.26
O 0.46 -2.57 -3.35
O -0.30 2.48 2.23
N 0.94 -0.50 -2.53
C -0.46 4.26 3.89
H 2.19 -1.44 0.01
N 0.86 0.54 -0.50
H -0.30 6.01 4.93
C -0.88 -2.84 -0.32
H -0.35 6.22 3.32
H 2.00 -1.66 -5.29
O -1.87 -3.20 0.62
C 0.52 2.16 1.19
H 1.75 0.04 -4.86
C 0.21 3.64 2.72
N 0.02 5.63 4.05
H 1.94 4.82 2.07
H 1.30 0.42 -2.72
H -1.55 4.17 3.75
F -3.02 -4.96 -0.14
H 0.16 -1.99 1.34
C 1.32 -1.87 -0.48
C 1.29 3.97 1.96
H 0.80 -3.55 0.79
N 1.47 3.01 0.99
H -0.21 3.70 4.79
H -0.38 -3.44 -2.07
H 0.42 -0.93 -5.53
C 1.30 -0.94 -4.88
F -3.93 -3.55 1.18
C 0.87 -1.42 -3.52
C 0.53 -0.72 -1.15
H -0.72 0.42 0.84
S -1.25 -1.19 -1.08
C 0.17 0.94 0.48
C 0.39 -2.59 0.47
C -3.06 -3.68 0.18
F -3.53 -3.00 -0.87

Structure: CC(=O)N[C@]1(/N=C/c2ncc(CN)o2)CC[C@@](O)(OC(F)(F)F)S1

30
C9H16O3S2
H 1.78 -0.97 -3.80
C 0.05 1.17 1.99
C 0.99 -0.98 -0.17
H 1.97 -3.08 1.30
H -0.94 -0.40 -0.93
H 0.81 -4.36 0.64
C 0.56 -2.41 -0.12
H -1.51 3.19 0.72
O -3.16 0.18 -0.01
C -0.78 0.32 1.07
H 0.21 0.94 -0.75
C -2.15 2.58 0.10
H 1.60 1.75 0.65
H -0.27 -2.68 -0.76
C 1.15 -3.33 0.64
O 2.40 0.77 -1.60
H 1.69 2.41 2.37
C -0.16 0.02 -0.29
H -0.34 1.26 3.00
H 0.92 -2.21 -2.86
H 0.29 -0.52 -2.93
H -3.14 3.02 0.01
H -1.72 2.41 -0.89
H -1.03 -0.62 1.58
C 1.18 -1.15 -2.92
S -2.42 1.02 0.89
O -2.93 1.28 2.21
C 1.16 1.81 1.65
S 2.21 -0.70 -1.52
H 1.59 -0.74 0.71

Structure: C=C[C@H](C[C@@H](C=C)S(C)(=O)=O)[S@@](C)=O